Conformers, calculated (gas phase, atoms numbered as in the SMILES, hydrogens last, ±0.1 kcal/mol):

CS(=O)(=O)c1cnc(CCO)cn1:

conformer	shape	relative energy (kcal/mol)
1	C1-S2-C5-C6 131°; N7-C8-C9-C10 27°; C8-C9-C10-O11 -71°; C9-C10-O11-H22 62°; hydrogen bond O11-H···N7 2.12 Å	0.00
2	C1-S2-C5-C6 129°; N7-C8-C9-C10 -41°; C8-C9-C10-O11 72°; C9-C10-O11-H22 -54°; hydrogen bond O11-H···N7 2.09 Å	0.07

CS(=O)(=O)c1cnc(F)c2ncc(B(O)OB(O)O)nc12:

conformer	shape	relative energy (kcal/mol)
1	C1-S2-C5-C6 -118°; C12-C13-B14-O15 15°; C13-B14-O15-H27 -179°; C13-B14-O16-B17 14°; B14-O16-B17-O18 -121°; hydrogen bond O19-H···O4 2.21 Å	0.00
2	C1-S2-C5-C6 -114°; C12-C13-B14-O15 -171°; C13-B14-O15-H27 1°; C13-B14-O16-B17 -178°; B14-O16-B17-O18 -180°; hydrogen bond O15-H···N20 2.26 Å; hydrogen bond O19-H···O15 2.01 Å	0.83
3	C1-S2-C5-C6 111°; C12-C13-B14-O15 13°; C13-B14-O15-H27 -179°; C13-B14-O16-B17 -6°; B14-O16-B17-O18 -28°; hydrogen bond O18-H···O3 2.15 Å; hydrogen bond O18-H···N20 2.27 Å	2.00
4	C1-S2-C5-C6 -116°; C12-C13-B14-O15 -170°; C13-B14-O15-H27 1°; C13-B14-O16-B17 164°; B14-O16-B17-O18 -41°; hydrogen bond O15-H···N20 2.30 Å	7.00

CS(=O)(=O)c1cnc(S(N)(=O)=O)s1:

conformer	shape	relative energy (kcal/mol)
1	C1-S2-C5-C6 -98°; N7-C8-S9-N10 -48°; C8-S9-N10-H18 -68°	0.00
2	C1-S2-C5-C6 -98°; N7-C8-S9-N10 -64°; C8-S9-N10-H18 110°	1.09
3	C1-S2-C5-C6 -95°; N7-C8-S9-N10 65°; C8-S9-N10-H18 116°	1.53

CS(=O)(=O)c1cnc(Sc2ncc(C#N)cn2)c(F)c1:

conformer	shape	relative energy (kcal/mol)
1	C1-S2-C5-C6 -89°; N7-C8-S9-C10 125°; C8-S9-C10-N11 -9°	0.00
2	C1-S2-C5-C6 -87°; N7-C8-S9-C10 -123°; C8-S9-C10-N11 -175°	0.05

CS(=O)(=O)c1cnc2c(Cl)nc(/C=N\O)cc2n1:

conformer	shape	relative energy (kcal/mol)
1	C1-S2-C5-C6 150°; N11-C12-C13-N14 -179°; C13-N14-O15-H24 -180°	0.00
2	C1-S2-C5-C6 -179°; N11-C12-C13-N14 178°; C13-N14-O15-H24 -180°	0.00
3	C1-S2-C5-C6 162°; N11-C12-C13-N14 -1°; C13-N14-O15-H24 1°; hydrogen bond O15-H···N11 1.79 Å	1.29
4	C1-S2-C5-C6 -153°; N11-C12-C13-N14 0°; C13-N14-O15-H24 0°; hydrogen bond O15-H···N11 1.79 Å	1.32

CS(=O)(=O)c1cnc2nccnc2c1:

conformer	shape	relative energy (kcal/mol)
1	C1-S2-C5-C6 -82°	0.00
2	C1-S2-C5-C6 180°	3.13